Conformers (calculated, isolated molecules, atoms numbered as in the SMILES, hydrogens last, ±0.1 kcal/mol):

**c1nsnc1OC[C@]12COCC[C@H]1CCN2**

conformer: shape, relative energy (kcal/mol)
1: N4-C5-O6-C7 0°; C5-O6-C7-C8 178°; O6-C7-C8-C9 68°, 0.00
2: N4-C5-O6-C7 3°; C5-O6-C7-C8 -179°; O6-C7-C8-C9 -67°, 0.60
3: N4-C5-O6-C7 3°; C5-O6-C7-C8 -179°; O6-C7-C8-C9 176°, 0.83
4: N4-C5-O6-C7 -2°; C5-O6-C7-C8 -178°; O6-C7-C8-C9 -51°, 1.11
5: N4-C5-O6-C7 0°; C5-O6-C7-C8 -178°; O6-C7-C8-C9 -63°, 1.54

**c1oc(CN[C@H]2CCNC2)c2c1CC2**

1: O2-C3-C4-N5 62°; C3-C4-N5-C6 56°; C4-N5-C6-C7 74°, 0.00
2: O2-C3-C4-N5 -64°; C3-C4-N5-C6 -54°; C4-N5-C6-C7 179°, 0.64
3: O2-C3-C4-N5 59°; C3-C4-N5-C6 56°; C4-N5-C6-C7 77°, 0.95
4: O2-C3-C4-N5 -88°; C3-C4-N5-C6 57°; C4-N5-C6-C7 72°, 1.03
5: O2-C3-C4-N5 49°; C3-C4-N5-C6 66°; C4-N5-C6-C7 177°, 1.84

**c1oc(/N=N/[C@H]2CCCN2)c2c1SCC2**

1: O2-C3-N4-N5 178°; N4-N5-C6-C7 120°, 0.00
2: O2-C3-N4-N5 -177°; N4-N5-C6-C7 124°, 0.26
3: O2-C3-N4-N5 1°; N4-N5-C6-C7 117°, 0.47

**c1occ2c1CC[C@H](CC1CCC1)C2**

1: C7-C8-C9-C10 176°; C8-C9-C10-C11 -167°, 0.00
2: C7-C8-C9-C10 71°; C8-C9-C10-C11 172°, 0.17
3: C7-C8-C9-C10 164°; C8-C9-C10-C11 -66°, 0.75
4: C7-C8-C9-C10 72°; C8-C9-C10-C11 173°, 1.04
5: C7-C8-C9-C10 -57°; C8-C9-C10-C11 79°, 1.33

**c1occ2cc3c(cc12)CCCCC3**

1: differs in other angles, 0.00
2: differs in other angles, 2.37
3: differs in other angles, 4.57

**c1onc2c1C[C@H]1CC[C@H](N[C@H]3CCCCO3)[C@H]21**

1: C9-C10-N11-C12 160°; C10-N11-C12-C13 173°; N11 on C12 equatorial, 0.00
2: C9-C10-N11-C12 95°; C10-N11-C12-C13 177°; N11 on C12 equatorial, 3.27
3: C9-C10-N11-C12 -61°; C10-N11-C12-C13 167°; N11 on C12 equatorial, 4.25
4: C9-C10-N11-C12 -179°; C10-N11-C12-C13 -33°; N11 on C12 equatorial, 6.12
5: C9-C10-N11-C12 159°; C10-N11-C12-C13 171°, 6.72